Calculated conformers (isolated molecules, atoms numbered as in the SMILES, hydrogens last, machine-learned potential, ±0.004 eV):

**O=C(Oc1cnon1)[C@@H]1CCCN1B(O)O**

| conformer | shape | relative energy (eV) |
| --- | --- | --- |
| 1 | O1-C2-O3-C4 0°; C2-O3-C4-C5 35°; O1-C2-C9-C10 95°; C12-N13-B14-O15 6°; N13-B14-O15-H25 0° | 0.000 |
| 2 | O1-C2-O3-C4 -3°; C2-O3-C4-C5 -36°; O1-C2-C9-C10 -160°; C12-N13-B14-O15 0°; N13-B14-O15-H25 -177°; hydrogen bond O16-H···O1 2.05 Å | 0.020 |
| 3 | O1-C2-O3-C4 0°; C2-O3-C4-C5 33°; O1-C2-C9-C10 95°; C12-N13-B14-O15 5°; N13-B14-O15-H25 -179° | 0.068 |

**C#C[C@@]1(NCN2CC2)CC[C@@H]2N[C@@]21COc1cccc(CO)c1**

| conformer | shape | relative energy (eV) |
| --- | --- | --- |
| 1 | C2-C3-N4-C5 55°; C3-N4-C5-N6 179°; N4-C5-N6-C7 -85°; N12-C13-C14-O15 -103°; C13-C14-O15-C16 64°; hydrogen bond O22-H···N6 1.98 Å | 0.000 |
| 2 | C2-C3-N4-C5 61°; C3-N4-C5-N6 -173°; N4-C5-N6-C7 -85°; N12-C13-C14-O15 40°; C13-C14-O15-C16 180° | 0.131 |
| 3 | C2-C3-N4-C5 -49°; C3-N4-C5-N6 -166°; N4-C5-N6-C7 153°; N12-C13-C14-O15 -55°; C13-C14-O15-C16 -176° | 0.156 |
| 4 | C2-C3-N4-C5 -43°; C3-N4-C5-N6 -64°; N4-C5-N6-C7 -86°; N12-C13-C14-O15 140°; C13-C14-O15-C16 168°; hydrogen bond N12-H···N4 2.21 Å | 0.167 |
| 5 | C2-C3-N4-C5 -173°; C3-N4-C5-N6 -131°; N4-C5-N6-C7 -33°; N12-C13-C14-O15 39°; C13-C14-O15-C16 -177° | 0.176 |

**C#C[C@@]1(NCN2CC2)CC[C@H]2N[C@]21COc1cccc(CO)c1**

| conformer | shape | relative energy (eV) |
| --- | --- | --- |
| 1 | C2-C3-N4-C5 54°; C3-N4-C5-N6 -164°; N4-C5-N6-C7 -85°; N12-C13-C14-O15 76°; C13-C14-O15-C16 93°; hydrogen bond O22-H···N6 1.89 Å | 0.000 |
| 2 | C2-C3-N4-C5 52°; C3-N4-C5-N6 -173°; N4-C5-N6-C7 -88°; N12-C13-C14-O15 111°; C13-C14-O15-C16 -78° | 0.208 |
| 3 | C2-C3-N4-C5 -179°; C3-N4-C5-N6 -88°; N4-C5-N6-C7 -84°; N12-C13-C14-O15 -146°; C13-C14-O15-C16 -179° | 0.223 |
| 4 | C2-C3-N4-C5 61°; C3-N4-C5-N6 -147°; N4-C5-N6-C7 159°; N12-C13-C14-O15 -38°; C13-C14-O15-C16 179° | 0.243 |
| 5 | C2-C3-N4-C5 65°; C3-N4-C5-N6 95°; N4-C5-N6-C7 152°; N12-C13-C14-O15 -26°; C13-C14-O15-C16 90° | 0.268 |

**O=C(C[C@@H]1CNC[C@@H]1[N+](=O)[O-])c1ccccn1**

| conformer | shape | relative energy (eV) |
| --- | --- | --- |
| 1 | O1-C2-C3-C4 11°; C2-C3-C4-C5 -176°; C7-C8-N9-O10 -29°; O1-C2-C12-C13 -4° | 0.000 |
| 2 | O1-C2-C3-C4 1°; C2-C3-C4-C5 -68°; C7-C8-N9-O10 132°; O1-C2-C12-C13 0° | 0.034 |
| 3 | O1-C2-C3-C4 91°; C2-C3-C4-C5 -159°; C7-C8-N9-O10 94°; O1-C2-C12-C13 6° | 0.054 |
| 4 | O1-C2-C3-C4 101°; C2-C3-C4-C5 -60°; C7-C8-N9-O10 138°; O1-C2-C12-C13 1° | 0.080 |
| 5 | O1-C2-C3-C4 103°; C2-C3-C4-C5 -59°; C7-C8-N9-O10 142°; O1-C2-C12-C13 -1° | 0.082 |

**O=C(C[C@@H]1CNC[C@H]1[N+](=O)[O-])c1ccccn1**

| conformer | shape | relative energy (eV) |
| --- | --- | --- |
| 1 | O1-C2-C3-C4 -2°; C2-C3-C4-C5 -175°; C7-C8-N9-O10 -104°; O1-C2-C12-C13 0° | 0.000 |
| 2 | O1-C2-C3-C4 7°; C2-C3-C4-C5 64°; C7-C8-N9-O10 54°; O1-C2-C12-C13 0° | 0.000 |
| 3 | O1-C2-C3-C4 80°; C2-C3-C4-C5 -171°; C7-C8-N9-O10 -137°; O1-C2-C12-C13 -3° | 0.028 |
| 4 | O1-C2-C3-C4 81°; C2-C3-C4-C5 60°; C7-C8-N9-O10 38°; O1-C2-C12-C13 -1° | 0.048 |
| 5 | O1-C2-C3-C4 3°; C2-C3-C4-C5 -179°; C7-C8-N9-O10 79°; O1-C2-C12-C13 2° | 0.077 |

**CC(C)C[Si](C)(C)C[Si@@](C)(CBr)c1cccnc1Cl**

| conformer | shape | relative energy (eV) |
| --- | --- | --- |
| 1 | C1-C2-C4-Si5 175°; C2-C4-Si5-C6 78°; C4-Si5-C8-Si9 -51°; Si5-C8-Si9-C10 75°; C8-Si9-C11-Br12 -60° | 0.000 |
| 2 | C1-C2-C4-Si5 -75°; C2-C4-Si5-C6 136°; C4-Si5-C8-Si9 83°; Si5-C8-Si9-C10 76°; C8-Si9-C11-Br12 177° | 0.001 |
| 3 | C1-C2-C4-Si5 174°; C2-C4-Si5-C6 -160°; C4-Si5-C8-Si9 -71°; Si5-C8-Si9-C10 -76°; C8-Si9-C11-Br12 175° | 0.011 |
| 4 | C1-C2-C4-Si5 177°; C2-C4-Si5-C6 -158°; C4-Si5-C8-Si9 172°; Si5-C8-Si9-C10 -80°; C8-Si9-C11-Br12 175° | 0.045 |
| 5 | C1-C2-C4-Si5 161°; C2-C4-Si5-C6 62°; C4-Si5-C8-Si9 165°; Si5-C8-Si9-C10 66°; C8-Si9-C11-Br12 -61° | 0.048 |